Calculated effects of one substituent (isolated molecules, 298.15 K, from a machine-learned potential, ±2 kJ/mol):

Bond dissociation enthalpy

| substituent | molecule | product | bond dissociation enthalpy (kJ/mol) |
| --- | --- | --- | --- |
| phenyl | C=CPCc1ccccc1 | C=C[PH] + [CH2]c1ccccc1 | 236.0 |
| ethynyl | C#CCPC=C | C#C[CH2] + C=C[PH] | 238.3 |
| mercapto | C=CPCS | C=C[PH] + [CH2]S | 255.0 |
| carbamoyl | C=CPCC(N)=O | C=C[PH] + [CH2]C(N)=O | 270.9 |
| trifluoromethoxy | C=CPCOC(F)(F)F | C=C[PH] + [CH2]OC(F)(F)F | 276.7 |
| 2-hydroxyethyl | C=CPCCCO | C=C[PH] + [CH2]CCO | 281.1 |
| trimethylsilyl | C=CPC[Si](C)(C)C | C=C[PH] + [CH2][Si](C)(C)C | 282.5 |
| H | C=CPC | C=C[PH] + [CH3] | 285.4 |

| substituent | molecule | product | bond dissociation enthalpy (kJ/mol) |
| --- | --- | --- | --- |
| aminomethyl | CCCS(=O)(=O)NCCN | [CH2]CC + NCCN[S](=O)=O | 311.0 |
| dimethylamino | CCCS(=O)(=O)NCN(C)C | [CH2]CC + CN(C)CN[S](=O)=O | 311.1 |
| isopropyl | CCCS(=O)(=O)NCC(C)C | [CH2]CC + CC(C)CN[S](=O)=O | 311.1 |
| methyl | CCCS(=O)(=O)NCC | [CH2]CC + CCN[S](=O)=O | 311.2 |
| H | CCCS(=O)(=O)NC | [CH2]CC + CN[S](=O)=O | 311.4 |
| methylthio | CCCS(=O)(=O)NCSC | [CH2]CC + CSCN[S](=O)=O | 312.1 |
| vinyl | C=CCNS(=O)(=O)CCC | C=CCN[S](=O)=O + [CH2]CC | 312.3 |
| tert-butyl | CCCS(=O)(=O)NCC(C)(C)C | [CH2]CC + CC(C)(C)CN[S](=O)=O | 312.3 |
| cyclopropyl | CCCS(=O)(=O)NCC1CC1 | [CH2]CC + O=[S](=O)NCC1CC1 | 312.5 |
| acetoxy | CCCS(=O)(=O)NCOC(C)=O | [CH2]CC + CC(=O)OCN[S](=O)=O | 313.2 |
| ethyl | CCCNS(=O)(=O)CCC | CCCN[S](=O)=O + [CH2]CC | 313.2 |
| hydroxymethyl | CCCS(=O)(=O)NCCO | [CH2]CC + O=[S](=O)NCCO | 313.3 |
| acetyl | CCCS(=O)(=O)NCC(C)=O | [CH2]CC + CC(=O)CN[S](=O)=O | 314.4 |
| amino | CCCS(=O)(=O)NCN | [CH2]CC + NCN[S](=O)=O | 314.7 |
| formyl | CCCS(=O)(=O)NCC=O | [CH2]CC + O=CCN[S](=O)=O | 314.7 |
| methoxy | CCCS(=O)(=O)NCOC | [CH2]CC + COCN[S](=O)=O | 315.1 |
| carbamoyl | CCCS(=O)(=O)NCC(N)=O | [CH2]CC + NC(=O)CN[S](=O)=O | 315.3 |
| methoxycarbonyl | CCCS(=O)(=O)NCC(=O)OC | [CH2]CC + COC(=O)CN[S](=O)=O | 315.4 |
| carboxy | CCCS(=O)(=O)NCC(=O)O | [CH2]CC + O=C(O)CN[S](=O)=O | 316.1 |
| ethynyl | C#CCNS(=O)(=O)CCC | C#CCN[S](=O)=O + [CH2]CC | 316.5 |
| benzyl | CCCS(=O)(=O)NCCc1ccccc1 | [CH2]CC + O=[S](=O)NCCc1ccccc1 | 316.6 |
| trifluoromethyl | CCCS(=O)(=O)NCC(F)(F)F | [CH2]CC + O=[S](=O)NCC(F)(F)F | 317.2 |
| phenyl | CCCS(=O)(=O)NCc1ccccc1 | [CH2]CC + O=[S](=O)NCc1ccccc1 | 317.8 |
| acetamido | CCCS(=O)(=O)NCNC(C)=O | [CH2]CC + CC(=O)NCN[S](=O)=O | 318.1 |
| mercapto | CCCS(=O)(=O)NCS | [CH2]CC + O=[S](=O)NCS | 319.3 |
| chloro | CCCS(=O)(=O)NCCl | [CH2]CC + O=[S](=O)NCCl | 321.0 |
| bromo | CCCS(=O)(=O)NCBr | [CH2]CC + O=[S](=O)NCBr | 321.4 |
| fluoro | CCCS(=O)(=O)NCF | [CH2]CC + O=[S](=O)NCF | 321.8 |
| cyano | CCCS(=O)(=O)NCC#N | [CH2]CC + N#CCN[S](=O)=O | 323.3 |
| nitro | CCCS(=O)(=O)NC[N+](=O)[O-] | [CH2]CC + O=[N+]([O-])CN[S](=O)=O | 323.3 |
| hydroxy | CCCS(=O)(=O)NCO | [CH2]CC + O=[S](=O)NCO | 324.1 |
| methylsulfonyl | CCCS(=O)(=O)NCS(C)(=O)=O | [CH2]CC + CS(=O)(=O)CN[S](=O)=O | 324.7 |

Proton affinity

| substituent | molecule | product | proton affinity (kJ/mol) |
| --- | --- | --- | --- |
| cyano | N#CCC#N | N#CCC#[NH+] | 722.2 |
| trifluoromethoxy | N#CCOC(F)(F)F | [NH+]#CCOC(F)(F)F | 740.2 |
| trifluoromethyl | N#CCC(F)(F)F | [NH+]#CCC(F)(F)F | 740.3 |
| chloro | N#CCCl | [NH+]#CCCl | 749.1 |
| bromo | N#CCBr | [NH+]#CCBr | 757.5 |
| cyanomethyl | N#CCCC#N | N#CCCC#[NH+] | 759.4 |
| methylsulfonyl | CS(=O)(=O)CC#N | CS(=O)(=O)CC#[NH+] | 759.5 |
| difluoromethyl | N#CCC(F)F | [NH+]#CCC(F)F | 761.5 |
| hydroxy | N#CCO | [NH+]#CCO | 762.6 |
| ethynyl | cyanomethylacetylene, C#CCC#N | C#CCC#[NH+] | 770.4 |
| carboxy | N#CCC(=O)O | [NH+]#CCC(=O)O | 773.5 |
| mercapto | N#CCS | [NH+]#CCS | 775.2 |
| methylsulfinyl | CS(=O)CC#N | CS(=O)CC#[NH+] | 775.3 |
| fluoromethyl | N#CCCF | [NH+]#CCCF | 775.6 |
| 4-nitrophenyl | N#CCc1ccc([N+](=O)[O-])cc1 | [NH+]#CCc1ccc([N+](=O)[O-])cc1 | 775.7 |
| 4-(trifluoromethyl)phenyl | N#CCc1ccc(C(F)(F)F)cc1 | [NH+]#CCc1ccc(C(F)(F)F)cc1 | 785.8 |
| methylthio | CSCC#N | CSCC#[NH+] | 785.9 |
| oxiranyl | cyanomethyloxirane, N#CCC1CO1 | [NH+]#CCC1CO1 | 786.1 |
| acetyl | CC(=O)CC#N | CC(=O)CC#[NH+] | 786.5 |
| methoxycarbonyl | COC(=O)CC#N | COC(=O)CC#[NH+] | 786.7 |
| propynyl | CC#CCC#N | CC#CCC#[NH+] | 787.6 |
| propargyl | C#CCCC#N | C#CCCC#[NH+] | 791.1 |
| dimethylamino | CN(C)CC#N | CN(C)CC#[NH+] | 793.7 |
| 2-thienyl | 2-cyanomethylthiophene, N#CCc1cccs1 | [NH+]#CCc1cccs1 | 797.1 |
| hydroxymethyl | N#CCCO | [NH+]#CCCO | 797.7 |
| ethyl | CCCC#N | CCCC#[NH+] | 797.9 |
| silyl | N#CC[SiH3] | [NH+]#CC[SiH3] | 803.1 |
| carboxymethyl | N#CCCC(=O)O | [NH+]#CCCC(=O)O | 803.3 |
| cyclobutyl | cyanomethylcyclobutane, N#CCC1CCC1 | [NH+]#CCC1CCC1 | 803.6 |
| methoxymethyl | COCCC#N | COCCC#[NH+] | 805.1 |
| tert-butyl | CC(C)(C)CC#N | CC(C)(C)CC#[NH+] | 806.6 |
| dimethylphosphino | CP(C)CC#N | CP(C)CC#[NH+] | 806.9 |
| dihydroxyboryl | N#CCB(O)O | [NH+]#CCB(O)O | 808.5 |
| benzyl | N#CCCc1ccccc1 | [NH+]#CCCc1ccccc1 | 809.1 |
| aminomethyl | N#CCCN | [NH+]#CCCN | 810.7 |
| 4-methylphenyl | Cc1ccc(CC#N)cc1 | Cc1ccc(CC#[NH+])cc1 | 811.8 |
| 4-methoxyphenyl | COc1ccc(CC#N)cc1 | COc1ccc(CC#[NH+])cc1 | 812.6 |
| 2-hydroxyethyl | N#CCCCO | [NH+]#CCCCO | 819.4 |
| 4-aminophenyl | N#CCc1ccc(N)cc1 | [NH+]#CCc1ccc(N)cc1 | 822.1 |
| trimethylsilyl | C[Si](C)(C)CC#N | C[Si](C)(C)CC#[NH+] | 832.1 |